## Bond dissociation enthalpies, computed (gas phase, 298.15 K, ±2 kJ/mol)

### C=CN(C)COc1ccccc1

bond  radicals formed                               bond dissociation enthalpy (kJ/mol)
C-N   [CH]=C (vinyl radical) + C[N]COc1ccccc1       410.9
C-N   C=C[N]COc1ccccc1 + [CH3] (methyl radical)     293.6
C-N   C=C[N]C + [CH2]Oc1ccccc1                      300.9
C-O   [CH2]N(C)C=C + [O]c1ccccc1 (phenoxy radical)  255.8
C-O   C=CN(C)C[O] + [c]1ccccc1 (phenyl radical)     424.6
C-H   [CH]=CN(C)COc1ccccc1 + [H] (hydrogen atom)    472.1
C-H   C=[C]N(C)COc1ccccc1 + [H] (hydrogen atom)     449.9
C-H   [CH2]N(C=C)COc1ccccc1 + [H] (hydrogen atom)   391.8
C-H   C=CN(C)[CH]Oc1ccccc1 + [H] (hydrogen atom)    389.8
C-H   C=CN(C)COc1[c]cccc1 + [H] (hydrogen atom)     468.9
C-H   C=CN(C)COc1c[c]ccc1 + [H] (hydrogen atom)     470.2
C-H   C=CN(C)COc1cc[c]cc1 + [H] (hydrogen atom)     475.6

### CSc1cc(OC(C)=O)no1

bond  radicals formed                               bond dissociation enthalpy (kJ/mol)
C-S   [CH3] (methyl radical) + CC(=O)Oc1cc([S])on1  276.1
C-S   C[S] + CC(=O)Oc1c[c]on1                       387.1
C-O   CSc1c[c]no1 + CC([O])=O                       427.4
C-O   CSc1cc([O])no1 + C[C]=O (acetyl radical)      322.7
C-C   CSc1cc(O[C]=O)no1 + [CH3] (methyl radical)    395.6
C-H   [CH2]Sc1cc(OC(C)=O)no1 + [H] (hydrogen atom)  400.3
C-H   CSc1[c]c(OC(C)=O)no1 + [H] (hydrogen atom)    508.1
C-H   [CH2]C(=O)Oc1cc(SC)on1 + [H] (hydrogen atom)  411.6

### O=[N+]([O-])Cc1ccc(F)cc1

bond  radicals formed                                    bond dissociation enthalpy (kJ/mol)
C-C   [CH2][N+](=O)[O-] + Fc1cc[c]cc1                    431.1
C-F   O=[N+]([O-])Cc1cc[c]cc1 + [F] (fluorine atom)      529.4
C-H   O=[N+]([O-])[CH]c1ccc(F)cc1 + [H] (hydrogen atom)  367.8
C-H   O=[N+]([O-])Cc1[c]cc(F)cc1 + [H] (hydrogen atom)   476.0
C-H   O=[N+]([O-])Cc1c[c]c(F)cc1 + [H] (hydrogen atom)   484.0
C-N   O=[N+][O-] + [CH2]c1ccc(F)cc1                      202.2

### O=[N+]([O-])c1ccc(C[SiH2]O)cc1

bond  radicals formed                                          bond dissociation enthalpy (kJ/mol)
C-C   O=[N+]([O-])c1cc[c]cc1 + [CH2][SiH2]O                    431.8
C-Si  [CH2]c1ccc([N+](=O)[O-])cc1 + O[SiH2]                    330.2
O-Si  O=[N+]([O-])c1ccc(C[SiH2])cc1 + [OH] (hydroxyl radical)  534.4
C-H   O=[N+]([O-])c1[c]cc(C[SiH2]O)cc1 + [H] (hydrogen atom)   482.9
C-H   O=[N+]([O-])c1c[c]c(C[SiH2]O)cc1 + [H] (hydrogen atom)   474.8
C-H   O=[N+]([O-])c1ccc([CH][SiH2]O)cc1 + [H] (hydrogen atom)  372.8
Si-H  O=[N+]([O-])c1ccc(C[SiH]O)cc1 + [H] (hydrogen atom)      391.5
O-H   [O][SiH2]Cc1ccc([N+](=O)[O-])cc1 + [H] (hydrogen atom)   503.2
C-N   O=[N+][O-] + O[SiH2]Cc1cc[c]cc1                          310.8